Computed reaction enthalpies from bond strengths (isolated molecules, 298.15 K, bond dissociation enthalpies in kJ/mol, machine-learned potential, ±2 kJ/mol)

CC(=O)NCC(C)CCO + [H][H] (hydrogen) -> CC(=O)NCC(C)C + CO (methanol): ΔH -17.1 kJ/mol
  broken: C-C in CC(=O)NCC(C)CCO 374.8, H-H in [H][H] (hydrogen) 435.4
  formed: C-H in CC(=O)NCC(C)C 425.7, C-H in CO (methanol) 401.6